# Calculated bonds broken and formed (isolated molecules, 298.15 K, bond dissociation enthalpies in kJ/mol, ±2 kJ/mol)

O=[N+]([O-])c1cccc(OCBr)c1 + hydrogen bromide (Br) -> O=[N+]([O-])c1cccc(Br)c1 + OCBr
Broken: C-O in O=[N+]([O-])c1cccc(OCBr)c1 419.8, Br-H in hydrogen bromide (Br) 364.7
Formed: C-Br in O=[N+]([O-])c1cccc(Br)c1 340.5, O-H in OCBr 439.5
ΔH = 784.5 - 780.0 = 4.5 kJ/mol